## Calculated bond dissociation enthalpy by substituent (gas phase, 298.15 K, ±2 kJ/mol)

substituent: molecule, product, bond dissociation enthalpy (kJ/mol)
- hydroxymethyl: O=C(O)CC(=O)Nc1cccc(CO)c1, [CH2]C(=O)O + O=[C]Nc1cccc(CO)c1, 352
- dimethylamino: CN(C)c1cccc(NC(=O)CC(=O)O)c1, CN(C)c1cccc(N[C]=O)c1 + [CH2]C(=O)O, 350
- tert-butyl: CC(C)(C)c1cccc(NC(=O)CC(=O)O)c1, CC(C)(C)c1cccc(N[C]=O)c1 + [CH2]C(=O)O, 351
- chloro: O=C(O)CC(=O)Nc1cccc(Cl)c1, [CH2]C(=O)O + O=[C]Nc1cccc(Cl)c1, 354
- amino: Nc1cccc(NC(=O)CC(=O)O)c1, Nc1cccc(N[C]=O)c1 + [CH2]C(=O)O, 351

- H: CC#CCSC, [CH2]C#CC + C[S], 254
- chloromethyl: CC#CCSCCCl, [CH2]C#CC + [S]CCCl, 259
- methyl: CC#CCSCC, [CH2]C#CC + CC[S], 257
- methoxymethyl: CC#CCSCCOC, [CH2]C#CC + COCC[S], 257
- 4-cyanophenyl: CC#CCSCc1ccc(C#N)cc1, [CH2]C#CC + N#Cc1ccc(C[S])cc1, 269

- fluoro: Fc1ccc(-c2ccc(Cl)cc2)s1, Fc1c[c]c(-c2ccc(Cl)cc2)s1 + [H], 480
- trimethylsilyl: C[Si](C)(C)c1ccc(-c2ccc(Cl)cc2)s1, C[Si](C)(C)c1c[c]c(-c2ccc(Cl)cc2)s1 + [H], 479
- nitro: O=[N+]([O-])c1ccc(-c2ccc(Cl)cc2)s1, O=[N+]([O-])c1c[c]c(-c2ccc(Cl)cc2)s1 + [H], 484
- acetoxy: CC(=O)Oc1ccc(-c2ccc(Cl)cc2)s1, CC(=O)Oc1c[c]c(-c2ccc(Cl)cc2)s1 + [H], 480
- mercapto: Sc1ccc(-c2ccc(Cl)cc2)s1, Sc1c[c]c(-c2ccc(Cl)cc2)s1 + [H], 481